Computed isomers (isolated molecules, 298.15 K, ±0.011 eV):

C10H16O2Si

isomer: enthalpy above the lowest of these (eV)
C#CC[C@@H]1COC(=O)[C@@H]1[Si](C)(C)C: 0.081
C#CC[C@@H]1COC(=O)[C@H]1[Si](C)(C)C: 0.000

C10H12F6OS2

FC(F)(F)O[C@@]1(C(F)(F)F)C[C@@H]2CCCCS[C@H]2S1: 0.121
FC(F)(F)O[C@@]1(C(F)(F)F)C[C@H]2CCCCS[C@@H]2S1: 0.086
FC(F)(F)O[C@@]1(C(F)(F)F)C[C@H]2CCCCS[C@H]2S1: 0.018
FC(F)(F)O[C@@]1(C(F)(F)F)C[C@@H]2CCCCS[C@@H]2S1: 0.000